# Computed length of the C-C bond by substituent (isolated molecules)

substituent	molecule	length of the C-C bond (Å)
bromo	COC(=O)COC(=O)CBr	1.501
hydroperoxy	COC(=O)COC(=O)COO	1.515
peroxycarboxy	COC(=O)COC(=O)CC(=O)OO	1.505
methoxycarbonyl	COC(=O)COC(=O)CC(=O)OC	1.503
amino	COC(=O)COC(=O)CN	1.512